## Calculated bonds broken and formed (gas phase, 298.15 K, bond dissociation enthalpies in kcal/mol, from a machine-learned potential, ±0.5 kcal/mol)

O=[N+]([O-])CNC[N+](=O)[O-] + O (water) -> O=[N+]([O-])CNO + C[N+](=O)[O-] (nitromethane)
Broken: N-C in O=[N+]([O-])CNC[N+](=O)[O-] 85.1, O-H in O (water) 118.6
Formed: N-O in O=[N+]([O-])CNO 63.7, C-H in C[N+](=O)[O-] (nitromethane) 101.0
ΔH = 203.7 - 164.7 = 39.0 kcal/mol